Calculated conformers (gas phase, atoms numbered as in the SMILES, hydrogens last, ±0.1 kcal/mol):

**COc1cc([N+](=O)[O-])cc(CCO)c1C=O**

| conformer | shape | energy above the lowest (kcal/mol) |
| --- | --- | --- |
| 1 | C1-O2-C3-C4 1°; C4-C5-N6-O7 179°; C9-C10-C11-C12 98°; C10-C11-C12-O13 170°; C11-C12-O13-H26 -71° | 0.00 |
| 2 | C1-O2-C3-C4 2°; C4-C5-N6-O7 -177°; C9-C10-C11-C12 94°; C10-C11-C12-O13 -65°; C11-C12-O13-H26 173° | 0.06 |
| 3 | C1-O2-C3-C4 3°; C4-C5-N6-O7 178°; C9-C10-C11-C12 93°; C10-C11-C12-O13 -64°; C11-C12-O13-H26 72° | 0.19 |
| 4 | C1-O2-C3-C4 2°; C4-C5-N6-O7 -2°; C9-C10-C11-C12 92°; C10-C11-C12-O13 -175°; C11-C12-O13-H26 -170° | 1.00 |
| 5 | C1-O2-C3-C4 1°; C4-C5-N6-O7 -3°; C9-C10-C11-C12 -1°; C10-C11-C12-O13 -67°; C11-C12-O13-H26 -177° | 1.66 |

**O=C(O)[C@@H]1CCCC[C@@H](C(=O)O)[C@@](/C=N/O)(C(=O)O)O1**

| conformer | shape | energy above the lowest (kcal/mol) |
| --- | --- | --- |
| 1 | O1-C2-O3-H21 1°; O1-C2-C4-C5 123°; C8-C9-C10-O11 24°; C9-C10-O12-H32 -9°; C9-C13-C14-N15 113°; hydrogen bond O12-H···O18 1.76 Å; hydrogen bond O19-H···O1 1.91 Å; hydrogen bond O19-H···O20 2.08 Å | 0.00 |
| 2 | O1-C2-O3-H21 2°; O1-C2-C4-C5 102°; C8-C9-C10-O11 86°; C9-C10-O12-H32 176°; C9-C13-C14-N15 12°; hydrogen bond O19-H···O11 1.61 Å | 0.22 |
| 3 | O1-C2-O3-H21 -1°; O1-C2-C4-C5 104°; C8-C9-C10-O11 119°; C9-C10-O12-H32 -179°; C9-C13-C14-N15 17° | 0.76 |
| 4 | O1-C2-O3-H21 1°; O1-C2-C4-C5 111°; C8-C9-C10-O11 162°; C9-C10-O12-H32 -179°; C9-C13-C14-N15 170°; hydrogen bond O19-H···N15 1.88 Å | 1.14 |
| 5 | O1-C2-O3-H21 -2°; O1-C2-C4-C5 -67°; C8-C9-C10-O11 116°; C9-C10-O12-H32 180°; C9-C13-C14-N15 126° | 2.74 |

**O=C(O)[C@@H]1CCCC[C@@H](C(=O)O)[C@](/C=N/O)(C(=O)O)O1**

| conformer | shape | energy above the lowest (kcal/mol) |
| --- | --- | --- |
| 1 | O1-C2-O3-H21 0°; O1-C2-C4-C5 125°; C8-C9-C10-O11 9°; C9-C10-O12-H32 -2°; C9-C13-C14-N15 173°; hydrogen bond O12-H···O18 1.72 Å; hydrogen bond O19-H···O1 1.91 Å; hydrogen bond O19-H···O20 2.03 Å | 0.00 |
| 2 | O1-C2-O3-H21 0°; O1-C2-C4-C5 -45°; C8-C9-C10-O11 109°; C9-C10-O12-H32 179°; C9-C13-C14-N15 -21°; hydrogen bond O19-H···O20 1.86 Å | 1.50 |
| 3 | O1-C2-O3-H21 0°; O1-C2-C4-C5 125°; C8-C9-C10-O11 65°; C9-C10-O12-H32 179°; C9-C13-C14-N15 155°; hydrogen bond O19-H···O1 2.00 Å; hydrogen bond O19-H···O20 2.03 Å | 2.00 |
| 4 | O1-C2-O3-H21 -172°; O1-C2-C4-C5 -21°; C8-C9-C10-O11 66°; C9-C10-O12-H32 179°; C9-C13-C14-N15 138°; hydrogen bond O3-H···N15 1.79 Å; hydrogen bond O19-H···O20 1.83 Å | 2.95 |
| 5 | O1-C2-O3-H21 0°; O1-C2-C4-C5 105°; C8-C9-C10-O11 161°; C9-C10-O12-H32 -177°; C9-C13-C14-N15 2° | 4.64 |